Distorted molecules, calculated forces (eV/Å, ±0.009) and positions (Å). Atoms in the order of the SMILES, hydrogens last

# N[C@@H]1CC[C@@H]([SiH3])CC1

Energy above the relaxed shape: 5.547 eV

{"atoms": ["N", "C", "C", "C", "C", "Si", "C", "C", "H", "H", "H", "H", "H", "H", "H", "H", "H", "H", "H", "H", "H", "H", "H"],
 "forces": [[3.379, 0.778, -1.52], [-3.786, 6.792, 2.885], [-0.315, -7.372, 3.707], [-0.297, -3.28, -7.681], [-4.797, -7.346, 5.015], [3.278, -0.876, -0.836], [-1.688, 0.073, 0.346], [3.668, 0.465, 1.406], [0.666, 0.172, -0.786], [-1.006, -1.559, 2.488], [-1.203, -2.382, -1.961], [2.301, 3.016, 0.483], [-0.105, 2.972, -3.023], [1.892, 4.505, 1.413], [-1.776, 1.845, 1.845], [2.332, 2.1, -0.669], [-0.914, 1.589, -1.738], [-0.8, -0.307, 1.345], [-0.29, -0.009, 0.438], [0.622, 0.893, 1.069], [0.686, 1.402, -1.935], [-2.094, -3.785, -0.976], [0.244, 0.313, -1.314]],
 "positions": [[-2.808, 1.213, -0.782], [-1.233, 0.833, -0.35], [-0.465, 0.537, -1.571], [0.982, 0.287, -0.946], [1.009, -0.698, 0.04], [2.55, -1.411, 0.718], [0.063, -0.467, 1.306], [-1.41, -0.06, 0.827], [-3.299, 1.621, 0.03], [-2.631, 1.947, -1.592], [-0.731, 1.897, 0.228], [-1.088, -0.545, -1.956], [-0.554, 1.295, -2.201], [1.231, 1.14, -0.529], [1.766, -0.15, -1.8], [0.289, -1.722, -0.201], [2.772, -2.6, 1.875], [3.382, -1.715, -0.615], [3.422, -0.286, 1.154], [0.392, 0.421, 1.778], [-0.043, -1.311, 2.128], [-1.789, -0.856, 0.359], [-1.989, 0.238, 1.736]]}

Bond to hydrogen, length, relaxed length, force on H away from its neighbour:
N1–H9 1.033 1.013 -0.867
N1–H10 1.107 1.012 -3.014
C2–H11 1.311 1.101 -3.259
C3–H12 1.307 1.094 -3.737
C3–H13 0.990 1.093 4.210
C4–H14 0.982 1.095 4.995
C4–H15 1.239 1.092 -3.046
C5–H16 1.275 1.098 -2.878
Si6–H17 1.674 1.479 -2.451
Si6–H18 1.600 1.478 -1.478
Si6–H19 1.489 1.480 -0.048
C7–H20 1.058 1.095 1.420
C7–H21 1.183 1.091 -2.406
C8–H22 0.998 1.093 4.271
C8–H23 1.118 1.093 -1.111

# C#CCC(=O)B(O)O

Energy above the relaxed shape: 0.797 eV

{"atoms": ["C", "C", "C", "C", "O", "B", "O", "O", "H", "H", "H", "H", "H"],
 "forces": [[2.103, -2.007, 2.423], [-1.744, 1.103, -1.831], [0.107, 0.04, -3.114], [-8.03, 3.377, 3.809], [6.933, -3.347, -4.069], [-0.083, 0.887, 0.711], [0.939, -0.374, -0.516], [2.473, -0.873, -1.121], [0.349, -0.043, 0.151], [-0.655, 0.212, 2.33], [0.326, 0.528, 0.245], [-0.133, -0.052, -0.049], [-2.587, 0.549, 1.03]],
 "positions": [[-0.74, 2.427, -1.14], [0.019, 1.813, -0.356], [0.914, 1.003, 0.542], [0.952, -0.484, 0.085], [1.846, -0.883, -0.478], [-0.42, -1.391, 0.234], [-1.487, -0.896, 0.953], [-0.42, -2.59, -0.365], [-1.489, 2.889, -1.751], [0.585, 1.097, 1.511], [1.939, 1.304, 0.406], [-2.202, -1.53, 1.022], [0.52, -2.764, -0.766]]}

Bond to hydrogen, length, relaxed length, force on H away from its neighbour:
C1–H9 1.071 1.061 -0.349
C3–H10 1.028 1.092 2.426
C3–H11 1.077 1.089 0.427
O7–H12 0.958 0.961 0.130
O8–H13 1.037 0.964 -2.836

# C=C[C@H](OC(=O)CC(F)F)[N+](=O)[O-]

Energy above the relaxed shape: 8.844 eV

{"atoms": ["C", "C", "C", "O", "C", "O", "C", "C", "F", "F", "N", "O", "O", "H", "H", "H", "H", "H", "H", "H"],
 "forces": [[-1.069, -1.964, -3.383], [9.225, -3.144, 8.08], [-8.061, 0.825, -11.474], [4.276, -4.904, -0.905], [-3.796, 14.55, 21.994], [0.724, -10.379, -19.07], [-5.379, -4.701, -7.579], [-1.297, 0.518, 6.34], [0.802, 1.769, -1.266], [2.478, -0.275, -0.14], [-5.047, -6.448, 1.92], [0.86, 4.88, 0.159], [4.985, 2.536, -1.282], [-1.052, 1.395, 0.167], [1.984, -0.425, 1.7], [-1.851, 3.465, 0.545], [-1.044, 0.328, 3.907], [1.101, -0.291, -0.698], [3.202, 4.937, 4.184], [-1.043, -2.67, -3.2]],
 "positions": [[2.29, -0.186, 2.287], [2.059, -1.052, 1.249], [1.154, -1.046, 0.363], [0.15, 0.081, 0.369], [-0.47, 0.084, -0.868], [-0.534, -0.338, -1.811], [-1.482, 1.292, -0.318], [-1.952, 2.042, -1.67], [-0.875, 2.626, -2.088], [-3.107, 2.932, -1.336], [0.278, -2.356, 0.222], [0.716, -3.56, -0.022], [-1.061, -2.429, 0.571], [1.736, 0.682, 2.4], [3.122, -0.33, 2.853], [2.754, -2.148, 1.137], [1.642, -1.122, -1.038], [-2.42, 0.913, 0.183], [-1.202, 2.003, 0.242], [-2.479, 1.546, -2.351]]}

Bond to hydrogen, length, relaxed length, force on H away from its neighbour:
C1–H14 1.036 1.079 1.750
C1–H15 1.017 1.079 2.631
C2–H16 1.303 1.081 -3.950
C3–H17 1.486 1.087 -4.044
C7–H18 1.129 1.090 -1.127
C7–H19 0.947 1.088 7.125
C8–H20 0.994 1.089 4.079

# C=CC[C@H](C=C)OC(=O)CC#N

Energy above the relaxed shape: 2.335 eV

{"atoms": ["C", "C", "C", "C", "C", "C", "O", "C", "O", "C", "C", "N", "H", "H", "H", "H", "H", "H", "H", "H", "H", "H", "H"],
 "forces": [[0.1, 0.09, -0.066], [-0.209, -0.074, -0.021], [0.091, -0.31, 1.223], [-0.9, -3.478, 2.642], [-0.796, -0.8, 1.987], [-0.148, -0.051, -0.048], [2.756, 8.397, -4.778], [-0.178, -1.006, 0.294], [-0.312, -2.305, -1.3], [-0.149, -0.57, 0.088], [-0.011, -0.088, 0.049], [-0.016, 0.049, -0.009], [-0.006, -0.022, 0.001], [0.007, -0.01, -0.002], [0.025, 0.005, 0.015], [0.208, -0.065, 0.139], [-0.091, 0.06, 0.015], [0.01, 0.465, -0.469], [-0.265, -0.189, 0.016], [-0.081, -0.086, 0.045], [-0.016, -0.019, 0.064], [0.012, 0.032, 0.071], [-0.031, -0.026, 0.046]],
 "positions": [[2.652, -0.216, 0.607], [1.622, -0.18, 1.451], [0.423, -1.067, 1.331], [-0.824, -0.295, 0.895], [-2.033, -1.172, 0.836], [-2.749, -1.435, -0.253], [-0.664, -0.151, -0.394], [-0.232, 1.526, -0.499], [-0.261, 2.326, 0.396], [0.148, 1.889, -1.925], [1.03, 0.905, -2.548], [1.74, 0.14, -3.041], [2.68, -0.914, -0.218], [3.492, 0.456, 0.719], [1.613, 0.548, 2.255], [0.2, -1.541, 2.29], [0.606, -1.857, 0.601], [-0.998, 0.543, 1.57], [-2.303, -1.621, 1.785], [-2.496, -1.007, -1.211], [-3.605, -2.09, -0.202], [0.627, 2.863, -1.908], [-0.767, 1.964, -2.513]]}

Bond to hydrogen, length, relaxed length, force on H away from its neighbour:
C1–H13 1.081 1.081 0.013
C1–H14 1.082 1.082 -0.001
C2–H15 1.085 1.085 0.014
C3–H16 1.093 1.093 0.108
C3–H17 1.091 1.091 -0.069
C4–H18 1.090 1.090 0.065
C5–H19 1.084 1.084 0.158
C6–H20 1.079 1.079 -0.093
C6–H21 1.079 1.079 0.027
C10–H22 1.086 1.086 0.035
C10–H23 1.090 1.090 -0.001

# COC(=O)[C@H]1CCC=C[C@@H]1[Si](C)(C)C

Energy above the relaxed shape: 10.082 eV

{"atoms": ["C", "O", "C", "O", "C", "C", "C", "C", "C", "C", "Si", "C", "C", "C", "H", "H", "H", "H", "H", "H", "H", "H", "H", "H", "H", "H", "H", "H", "H", "H", "H", "H", "H", "H"],
 "forces": [[0.931, -3.649, 1.849], [-1.63, 2.536, -4.25], [-1.963, 7.213, 3.917], [2.303, -7.076, 0.669], [-0.109, -1.886, -5.014], [3.523, -5.07, 2.954], [2.244, -0.46, -8.505], [-0.113, 0.127, 3.299], [-5.647, 0.211, -3.649], [1.398, -5.039, 0.136], [1.268, -0.257, 3.208], [-2.012, 1.85, -5.413], [0.822, -0.003, 0.101], [-2.328, 10.35, 15.949], [0.069, 0.461, -1.828], [-0.338, 1.114, -1.572], [0.248, 1.079, 2.96], [-0.768, 0.429, 0.18], [-0.221, -1.127, 0.07], [-3.352, 6.027, -0.034], [0.152, -1.132, 0.483], [-2.515, 3.06, 6.66], [2.333, -0.395, -1.934], [3.265, 0.34, 2.496], [-0.184, 2.369, -0.293], [0.136, 0.77, 3.207], [-0.021, -0.528, 0.229], [2.276, -1.235, 1.621], [-0.099, 0.062, -1.377], [-0.612, -0.306, -0.47], [0.279, -0.355, 1.202], [0.638, -3.014, -1.34], [0.118, -5.125, -14.657], [-0.091, -1.341, -0.856]],
 "positions": [[3.808, 1.525, 0.497], [2.774, 0.491, 1.04], [1.61, 0.94, 0.392], [1.381, 2.269, 0.032], [0.369, 0.283, 0.986], [-0.085, 0.578, 2.325], [-1.128, -0.493, 2.941], [-2.319, -0.468, 1.89], [-2.041, 0.067, 0.712], [-0.865, 0.54, -0.007], [-0.649, -0.657, -1.683], [-0.717, -2.521, -1.107], [0.989, -0.079, -2.323], [-1.868, -0.365, -2.94], [3.621, 2.344, 1.217], [4.667, 0.958, 0.999], [3.764, 1.442, -0.688], [0.681, -0.795, 0.938], [0.813, 0.763, 2.963], [-0.495, 1.419, 2.516], [-0.648, -1.417, 3.097], [-1.435, 0.019, 3.667], [-3.389, -0.512, 2.419], [-3.229, 0.061, -0.15], [-0.907, 1.476, -0.433], [-0.755, -3.034, -2.236], [-1.656, -2.605, -0.583], [0.152, -2.679, -0.607], [1.221, -0.711, -3.154], [1.113, 0.995, -2.509], [1.892, -0.279, -1.778], [-1.875, 0.924, -2.81], [-1.842, -0.658, -3.746], [-2.82, -0.293, -2.372]]}

Bond to hydrogen, length, relaxed length, force on H away from its neighbour:
C1–H15 1.106 1.088 -0.860
C1–H16 1.145 1.084 -1.494
C1–H17 1.189 1.087 -3.035
C5–H18 1.123 1.094 -0.633
C6–H19 1.117 1.091 -0.324
C6–H20 0.955 1.093 6.740
C7–H21 1.053 1.095 1.134
C7–H22 0.940 1.091 7.632
C8–H23 1.194 1.083 -2.932
C9–H24 1.468 1.084 -4.110
C10–H25 1.029 1.097 2.283
C12–H26 1.241 1.091 -3.241
C12–H27 1.079 1.091 0.171
C12–H28 1.015 1.091 2.940
C13–H29 1.069 1.092 1.012
C13–H30 1.097 1.090 -0.289
C13–H31 1.074 1.092 0.911
C14–H32 1.296 1.090 -3.137
C14–H33 0.858 1.092 15.522
C14–H34 1.111 1.090 -0.447

# C[Si](C)(C)CC[N+](=O)[O-]

Energy above the relaxed shape: 6.927 eV

{"atoms": ["C", "Si", "C", "C", "C", "C", "N", "O", "O", "H", "H", "H", "H", "H", "H", "H", "H", "H", "H", "H", "H", "H"],
 "forces": [[-4.216, -0.216, -1.057], [2.972, -1.877, -3.597], [3.149, 4.859, -0.446], [-2.725, -4.188, 2.019], [3.494, -0.173, 6.723], [-3.524, -1.647, -6.378], [-1.637, -8.847, 6.345], [-0.793, 6.124, -0.334], [2.933, 0.721, -4.967], [0.782, -0.451, 0.422], [1.186, 0.731, -1.386], [0.432, 0.268, 2.874], [0.047, -0.853, -0.987], [-2.135, -2.874, 2.257], [-1.124, -0.349, -0.677], [2.537, 0.449, 1.133], [1.157, 0.68, -0.85], [-2.045, 4.043, -0.711], [-1.49, 1.733, -1.208], [1.313, -0.416, -1.688], [0.203, 0.438, 2.526], [-0.515, 1.842, -0.014]],
 "positions": [[2.42, 1.043, 0.501], [0.598, 0.663, -0.188], [-0.604, 2.01, -0.418], [1.053, -0.175, -1.996], [-0.237, -0.719, 0.681], [-1.523, -1.162, 0.366], [-2.258, -2.011, 1.218], [-1.991, -3.447, 1.09], [-2.983, -1.751, 2.316], [2.926, 0.119, 0.556], [2.784, 1.875, -0.01], [1.972, 1.505, 1.319], [-0.81, 2.651, 0.492], [0.135, 2.986, -1.228], [-1.47, 1.837, -0.983], [-0.017, -0.499, -2.498], [1.488, 0.444, -2.721], [1.748, -1.423, -1.796], [0.493, -1.598, 1.036], [-0.525, -0.263, 1.767], [-1.571, -1.669, -0.728], [-2.247, -0.418, 0.193]]}

Bond to hydrogen, length, relaxed length, force on H away from its neighbour:
C1–H10 1.055 1.091 0.792
C1–H11 1.042 1.090 1.678
C1–H12 1.041 1.091 2.192
C3–H13 1.132 1.091 -1.285
C3–H14 1.468 1.091 -4.231
C3–H15 1.048 1.091 1.351
C4–H16 1.226 1.091 -2.798
C4–H17 1.048 1.091 1.470
C4–H18 1.442 1.090 -4.582
C5–H19 1.196 1.092 -2.541
C5–H20 1.213 1.092 -1.980
C6–H21 1.207 1.086 -2.482
C6–H22 1.052 1.086 1.659